Acidities (computed, isolated molecules, 298.15 K, machine-learned potential, ±2 kJ/mol)

CSC(=O)C1CO1

| ion formed | atom | deprotonation enthalpy (kJ/mol) |
| --- | --- | --- |
| CSC(=O)[C-]1CO1 | C | 1563.6 |

C[Si](C)(C)C(=O)C1CO1

| ion formed | atom | deprotonation enthalpy (kJ/mol) |
| --- | --- | --- |
| C[Si](C)(C)C(=O)[C-]1CO1 | C | 1547.4 |

Cc1ccc(C(=O)C2CO2)cc1

| ion formed | atom | deprotonation enthalpy (kJ/mol) |
| --- | --- | --- |
| Cc1ccc(C(=O)[C-]2CO2)cc1 | C | 1550.7 |